Distorted molecules: calculated positions (pm) and forces (nN, ±0.014); atoms in the order of the SMILES, hydrogens last

[N-]=[N+]=Cc1ccncc1:

Energy above the relaxed shape: 254 zJ

Positions:
N1 183.8 -301.7 153.1
N2 165.1 -167.8 136.0
C3 143.2 -40.8 116.3
C4 35.8 0.8 29.0
C5 12.5 136.9 7.5
C6 -90.7 175.3 -76.8
N7 -171.5 90.0 -140.4
C8 -148.7 -39.9 -119.0
C9 -48.5 -89.2 -36.9
H10 208.7 26.8 168.4
H11 73.9 211.8 55.6
H12 -109.4 280.4 -94.2
H13 -214.3 -108.7 -170.6
H14 -36.7 -196.1 -25.1

Forces:
N1 -2.352 16.404 -2.136
N2 2.266 -14.928 2.041
C3 0.206 -2.096 0.219
C4 -0.463 0.386 -0.375
C5 0.115 -0.081 0.097
C6 -0.095 0.092 -0.081
N7 0.089 0.088 0.086
C8 -0.016 -0.047 -0.025
C9 0.119 -0.094 0.082
H10 0.086 0.262 0.059
H11 0.001 0.010 -0.005
H12 -0.005 -0.009 -0.005
H13 -0.001 -0.007 0.004
H14 0.046 0.020 0.040

C1OOO[C@@H]1[C@H]1CO1:

Energy above the relaxed shape: 1188 zJ

Positions:
C1 -116.3 88.9 84.1
O2 -223.3 22.0 122.9
O3 -212.6 -117.0 73.2
O4 -120.0 -79.5 -76.3
C5 -49.0 14.3 -27.3
C6 101.9 -42.3 -7.6
C7 181.7 -21.7 -120.4
O8 179.3 53.9 -23.7
H9 -121.0 189.2 83.1
H10 -40.5 74.6 178.1
H11 -53.6 99.0 -135.0
H12 95.8 -116.9 76.0
H13 264.3 -108.1 -108.1
H14 167.2 15.3 -191.1

Forces:
C1 9.154 -5.254 6.659
O2 -6.595 -3.963 -1.444
O3 1.742 3.099 -0.248
O4 -6.890 -4.842 0.495
C5 5.650 4.323 -5.832
C6 -16.909 -4.620 3.329
C7 12.595 -28.650 17.974
O8 10.285 19.020 14.172
H9 -2.022 5.496 -1.214
H10 -1.080 0.561 -3.070
H11 1.207 -2.797 4.466
H12 1.738 0.718 -1.448
H13 -1.624 3.179 -2.175
H14 -7.252 13.731 -31.662

COC[C@@H](O)/C=C/C(C)=O:

Energy above the relaxed shape: 204 zJ

Positions:
C1 3.5 259.3 -307.1
O2 67.2 148.1 -248.0
C3 -17.5 80.9 -157.3
C4 67.3 -24.6 -88.6
O5 176.7 36.3 -23.5
C6 2.5 -90.3 17.2
C7 8.3 -104.8 140.6
C8 -79.4 -184.4 230.7
C9 -46.1 -178.4 377.4
O10 -172.5 -250.2 188.6
H11 74.3 304.0 -376.3
H12 -24.9 332.8 -231.5
H13 -86.0 228.7 -361.9
H14 -56.3 150.8 -82.2
H15 -101.8 34.7 -209.7
H16 103.3 -93.5 -166.1
H17 214.6 97.7 -87.1
H18 -97.6 -158.7 -30.2
H19 90.9 -49.8 183.7
H20 56.7 -211.1 393.3
H21 -114.4 -240.9 433.8
H22 -52.5 -75.2 412.2

Forces:
C1 -0.037 0.016 0.001
O2 0.070 -0.191 0.111
C3 -0.338 0.061 0.057
C4 3.268 2.495 -0.972
O5 1.466 1.306 -0.931
C6 -11.904 -7.398 -10.224
C7 3.364 1.134 9.112
C8 -0.557 -0.338 -0.489
C9 0.087 0.099 -0.102
O10 0.238 0.188 0.017
H11 0.010 -0.001 0.007
H12 -0.006 0.003 0.003
H13 -0.001 -0.015 -0.005
H14 0.009 -0.011 -0.011
H15 -0.001 -0.018 0.027
H16 -0.214 -0.222 0.228
H17 0.265 0.129 0.102
H18 4.130 2.887 1.845
H19 0.168 -0.100 1.285
H20 -0.001 0.008 -0.012
H21 -0.029 -0.020 -0.031
H22 0.016 -0.013 -0.018

CC(=O)OCC#CC(N)=O:

Energy above the relaxed shape: 581 zJ

Positions:
C1 -40.8 -115.0 -305.3
C2 -46.0 4.4 -191.5
O3 37.8 75.6 -180.6
O4 -163.3 -2.1 -108.8
C5 -166.0 101.6 -12.9
C6 -65.8 60.5 103.4
C7 -0.2 21.9 199.3
C8 84.4 -0.7 296.0
N9 222.9 22.8 261.9
O10 57.5 -27.6 404.6
H11 -137.2 -117.6 -350.1
H12 -29.5 -220.9 -232.9
H13 35.8 -84.6 -357.5
H14 -139.7 182.5 -57.2
H15 -266.0 79.4 14.2
H16 259.7 49.7 171.5
H17 303.6 12.1 337.4

Forces:
C1 -6.454 -3.243 12.662
C2 -12.517 -14.048 -3.472
O3 11.096 11.060 2.500
O4 3.606 -0.981 -3.854
C5 1.075 -11.667 6.461
C6 -1.923 0.885 -0.777
C7 -8.350 3.019 -11.252
C8 13.330 1.396 -0.190
N9 2.842 -0.692 2.924
O10 -2.908 -2.858 9.537
H11 -0.766 -0.345 -1.159
H12 0.005 4.926 -4.009
H13 6.337 1.160 -4.926
H14 2.044 9.119 -3.393
H15 -1.501 2.190 1.959
H16 -1.131 -0.204 0.232
H17 -4.787 0.285 -3.245

C=C[C@@H](C#CC)C[C@H](C=C)B(O)O:

Energy above the relaxed shape: 108 zJ

Positions:
C1 163.5 -238.9 -236.7
C2 178.5 -142.1 -152.3
C3 68.7 -90.6 -63.0
C4 103.9 -94.7 80.1
C5 145.0 -95.4 196.3
C6 184.0 -93.2 336.3
C7 25.9 52.9 -102.7
C8 -86.9 110.7 -23.2
C9 -212.0 29.5 -39.0
C10 -291.8 -18.8 60.5
B11 -119.6 265.2 -52.7
O12 -240.0 314.9 -27.1
O13 -23.2 352.1 -94.8
H14 70.1 -294.2 -246.0
H15 248.3 -278.3 -297.9
H16 277.9 -93.0 -137.3
H17 -24.8 -155.8 -70.7
H18 292.7 -99.1 339.5
H19 145.7 -184.7 388.2
H20 152.2 -11.2 389.4
H21 118.6 116.6 -91.4
H22 2.2 50.0 -212.4
H23 -58.7 106.9 83.9
H24 -243.2 3.6 -137.2
H25 -376.1 -70.5 46.7
H26 -260.7 0.4 166.9
H27 -302.8 249.1 4.6
H28 55.2 309.4 -112.3

Forces:
C1 0.846 -4.093 -3.344
C2 1.606 3.356 3.246
C3 -2.612 -0.732 0.696
C4 1.984 0.013 2.932
C5 -2.062 0.507 -3.657
C6 1.338 -4.918 -1.049
C7 2.590 0.155 -1.902
C8 -1.303 0.130 1.040
C9 -1.523 -1.382 2.667
C10 7.406 4.719 1.952
B11 1.870 -1.014 0.143
O12 -1.891 0.893 0.346
O13 -4.275 2.053 0.769
H14 0.185 0.417 -0.017
H15 -1.353 0.860 0.900
H16 -1.503 -0.641 -0.406
H17 1.865 0.987 -0.443
H18 0.074 0.140 0.406
H19 0.452 1.163 -0.665
H20 -1.256 3.204 1.558
H21 -1.316 -0.811 -0.264
H22 0.197 0.171 1.327
H23 -0.142 0.094 -0.456
H24 -0.139 0.048 -1.639
H25 -4.829 -3.020 -1.238
H26 -0.669 -0.356 -1.795
H27 0.308 0.092 -0.177
H28 4.153 -2.033 -0.932

O=C(O)C[C@@H]1C=C(S)C1:

Energy above the relaxed shape: 98 zJ

Positions:
O1 181.5 -139.3 136.3
C2 202.3 -28.3 94.4
O3 326.7 23.0 83.9
C4 97.9 69.0 47.8
C5 -42.0 11.6 55.7
C6 -75.7 -98.5 -42.9
C7 -169.5 -25.2 -105.0
S8 -281.5 -45.3 -236.8
C9 -151.6 96.4 -16.9
H10 399.0 -59.1 121.9
H11 122.1 97.1 -55.0
H12 107.5 159.7 107.8
H13 -67.4 -12.4 159.0
H14 -37.9 -198.8 -55.2
H15 -247.5 -171.4 -265.9
H16 -114.2 185.5 -67.2
H17 -237.8 122.6 44.4

Forces:
O1 -0.181 -0.071 0.023
C2 0.689 -0.421 0.190
O3 4.863 -5.176 2.426
C4 0.072 0.150 -0.083
C5 -0.046 -0.054 -0.008
C6 -0.006 0.032 0.032
C7 0.011 0.013 0.002
S8 -0.010 -0.011 -0.016
C9 -0.017 -0.008 0.040
H10 -5.392 5.536 -2.597
H11 -0.015 -0.002 0.021
H12 -0.018 0.014 0.010
H13 0.010 0.008 -0.010
H14 0.014 -0.020 -0.008
H15 0.001 0.004 0.004
H16 0.001 0.010 -0.013
H17 0.026 -0.006 -0.012

OC/C(O)=N/O:

Energy above the relaxed shape: 19 zJ

Positions:
O1 2.9 -183.0 -111.4
C2 78.1 -67.1 -96.2
C3 18.3 27.9 4.5
O4 90.2 141.5 21.8
N5 -88.5 -6.7 65.4
O6 -122.9 101.0 155.5
H7 -73.5 -177.6 -54.5
H8 179.8 -88.6 -67.6
H9 83.4 -9.3 -192.8
H10 38.2 195.5 90.3
H11 -204.1 66.8 193.9

Forces:
O1 0.470 -0.680 -0.570
C2 -0.888 2.163 -1.200
C3 1.450 -0.278 -0.411
O4 -2.870 0.628 2.163
N5 0.332 1.660 0.484
O6 -0.283 -1.056 -0.398
H7 -0.487 0.144 0.435
H8 0.576 -0.296 0.314
H9 -0.059 -0.928 1.168
H10 1.670 -1.616 -2.079
H11 0.090 0.258 0.094

CN(C)[C@@H]1C=CC2=CC=C[C@H]21:

Energy above the relaxed shape: 167 zJ

Positions:
C1 -38.9 243.5 -64.0
N2 78.6 154.3 -63.0
C3 106.1 108.9 -196.1
C4 60.8 47.4 41.7
C5 186.0 -42.5 41.9
C6 153.2 -166.9 70.5
C7 7.9 -182.5 77.3
C8 -79.8 -241.7 150.8
C9 -204.4 -168.5 137.7
C10 -191.3 -57.5 61.1
C11 -53.9 -60.7 2.2
H12 -21.4 331.2 -122.5
H13 -129.8 194.4 -90.2
H14 -61.5 280.7 43.0
H15 129.6 205.6 -260.7
H16 18.3 58.1 -244.0
H17 186.5 39.4 -205.1
H18 35.8 93.4 129.9
H19 280.5 8.2 43.5
H20 230.0 -238.6 89.8
H21 -70.9 -323.4 211.9
H22 -294.2 -208.0 189.2
H23 -270.2 6.9 36.3
H24 -45.6 -81.4 -105.8

Forces:
C1 1.085 0.288 4.619
N2 -1.144 0.436 2.621
C3 -1.529 3.031 -3.076
C4 0.611 -2.185 -8.562
C5 -2.183 3.870 1.465
C6 0.124 -1.927 0.067
C7 4.494 3.908 -4.313
C8 -3.939 -0.009 0.460
C9 -2.170 -0.597 1.133
C10 1.151 -2.226 -0.131
C11 2.322 -0.399 2.814
H12 0.176 0.596 -0.968
H13 -1.261 -0.872 -1.267
H14 1.074 -0.840 -2.339
H15 -0.617 -3.355 1.869
H16 0.569 0.673 0.228
H17 1.297 -0.441 0.464
H18 -0.456 1.536 3.526
H19 0.781 -0.511 -0.365
H20 0.014 -1.170 0.205
H21 0.720 -2.775 2.308
H22 0.714 1.196 -0.681
H23 -1.275 1.295 -0.621
H24 -0.556 0.481 0.547